Computed positions (Å), a relaxed molecule. Atoms in the order of the SMILES, hydrogens last

**FCCOCOC(F)(F)F**

Positions:
F1 -0.030 2.896 -1.563
C2 0.420 2.452 -0.333
C3 0.666 0.974 -0.376
O4 -0.589 0.316 -0.451
C5 -0.501 -1.002 -0.826
O6 0.197 -1.820 0.126
C7 -0.403 -2.028 1.310
F8 -0.341 -0.964 2.114
F9 -1.692 -2.349 1.185
F10 0.219 -3.027 1.914
H11 1.344 2.980 -0.101
H12 -0.341 2.691 0.409
H13 1.202 0.667 0.525
H14 1.274 0.722 -1.250
H15 -1.514 -1.371 -0.953
H16 0.091 -1.135 -1.732

Bonds of each atom but hydrogen, with their lengths:
F1: C2 1.383
C2: F1 1.383, C3 1.499, H11 1.089, H12 1.089
C3: C2 1.499, O4 1.419, H13 1.092, H14 1.094
O4: C3 1.419, C5 1.373
C5: O4 1.373, O6 1.436, H15 1.086, H16 1.090
O6: C5 1.436, C7 1.344
C7: O6 1.344, F8 1.335, F9 1.334, F10 1.323
F8: C7 1.335
F9: C7 1.334
F10: C7 1.323